Bond dissociation enthalpy by substituent, computed (isolated molecules, 298.15 K, ±0.02 eV)

substituent,molecule,product,bond dissociation enthalpy (eV)
H,O=CCNC(=O)c1ccccc1,O=CCNC(=O)c1[c]cccc1 + [H],4.815
hydroxymethyl,O=CCNC(=O)c1cccc(CO)c1,O=CCNC(=O)c1[c]ccc(CO)c1 + [H],4.823
acetyl,CC(=O)c1cccc(C(=O)NCC=O)c1,CC(=O)c1cc[c]c(C(=O)NCC=O)c1 + [H],4.825
aminomethyl,NCc1cccc(C(=O)NCC=O)c1,NCc1cc[c]c(C(=O)NCC=O)c1 + [H],4.826
formyl,O=CCNC(=O)c1cccc(C=O)c1,O=CCNC(=O)c1[c]ccc(C=O)c1 + [H],4.827
isopropyl,CC(C)c1cccc(C(=O)NCC=O)c1,CC(C)c1cc[c]c(C(=O)NCC=O)c1 + [H],4.828
ethyl,CCc1cccc(C(=O)NCC=O)c1,CCc1cc[c]c(C(=O)NCC=O)c1 + [H],4.829
tert-butyl,CC(C)(C)c1cccc(C(=O)NCC=O)c1,CC(C)(C)c1cc[c]c(C(=O)NCC=O)c1 + [H],4.831
vinyl,C=Cc1cccc(C(=O)NCC=O)c1,C=Cc1cc[c]c(C(=O)NCC=O)c1 + [H],4.832
methyl,Cc1cccc(C(=O)NCC=O)c1,Cc1cc[c]c(C(=O)NCC=O)c1 + [H],4.832
carbamoyl,NC(=O)c1cccc(C(=O)NCC=O)c1,NC(=O)c1cc[c]c(C(=O)NCC=O)c1 + [H],4.832
phenyl,O=CCNC(=O)c1cccc(-c2ccccc2)c1,O=CCNC(=O)c1[c]ccc(-c2ccccc2)c1 + [H],4.834
cyclopropyl,O=CCNC(=O)c1cccc(C2CC2)c1,O=CCNC(=O)c1[c]ccc(C2CC2)c1 + [H],4.837
methoxycarbonyl,COC(=O)c1cccc(C(=O)NCC=O)c1,COC(=O)c1cc[c]c(C(=O)NCC=O)c1 + [H],4.839
ethynyl,C#Cc1cccc(C(=O)NCC=O)c1,C#Cc1cc[c]c(C(=O)NCC=O)c1 + [H],4.840
trifluoromethyl,O=CCNC(=O)c1cccc(C(F)(F)F)c1,O=CCNC(=O)c1[c]ccc(C(F)(F)F)c1 + [H],4.843
cyano,N#Cc1cccc(C(=O)NCC=O)c1,N#Cc1cc[c]c(C(=O)NCC=O)c1 + [H],4.843
bromo,O=CCNC(=O)c1cccc(Br)c1,O=CCNC(=O)c1[c]ccc(Br)c1 + [H],4.849
chloro,O=CCNC(=O)c1cccc(Cl)c1,O=CCNC(=O)c1[c]ccc(Cl)c1 + [H],4.850
mercapto,O=CCNC(=O)c1cccc(S)c1,O=CCNC(=O)c1[c]ccc(S)c1 + [H],4.850
acetoxy,CC(=O)Oc1cccc(C(=O)NCC=O)c1,CC(=O)Oc1cc[c]c(C(=O)NCC=O)c1 + [H],4.851
acetamido,CC(=O)Nc1cccc(C(=O)NCC=O)c1,CC(=O)Nc1cc[c]c(C(=O)NCC=O)c1 + [H],4.853
methylsulfonyl,CS(=O)(=O)c1cccc(C(=O)NCC=O)c1,CS(=O)(=O)c1cc[c]c(C(=O)NCC=O)c1 + [H],4.854
carboxy,O=CCNC(=O)c1cccc(C(=O)O)c1,O=CCNC(=O)c1[c]ccc(C(=O)O)c1 + [H],4.860
methoxy,COc1cccc(C(=O)NCC=O)c1,COc1cc[c]c(C(=O)NCC=O)c1 + [H],4.863
fluoro,O=CCNC(=O)c1cccc(F)c1,O=CCNC(=O)c1[c]ccc(F)c1 + [H],4.864
amino,Nc1cccc(C(=O)NCC=O)c1,Nc1cc[c]c(C(=O)NCC=O)c1 + [H],4.867
hydroxy,O=CCNC(=O)c1cccc(O)c1,O=CCNC(=O)c1[c]ccc(O)c1 + [H],4.867
nitro,O=CCNC(=O)c1cccc([N+](=O)[O-])c1,O=CCNC(=O)c1[c]ccc([N+](=O)[O-])c1 + [H],4.867
dimethylamino,CN(C)c1cccc(C(=O)NCC=O)c1,CN(C)c1cc[c]c(C(=O)NCC=O)c1 + [H],4.869
methylthio,CSc1cccc(C(=O)NCC=O)c1,CSc1cc[c]c(C(=O)NCC=O)c1 + [H],4.985

substituent,molecule,product,bond dissociation enthalpy (eV)
amino,CSC(=O)CN,CSC(=O)[CH]N + [H],3.395
2-furyl,CSC(=O)Cc1ccco1,CSC(=O)[CH]c1ccco1 + [H],3.424
vinyl,C=CCC(=O)SC,C=C[CH]C(=O)SC + [H],3.502
4-aminophenyl,CSC(=O)Cc1ccc(N)cc1,CSC(=O)[CH]c1ccc(N)cc1 + [H],3.523
4-chlorophenyl,CSC(=O)Cc1ccc(Cl)cc1,CSC(=O)[CH]c1ccc(Cl)cc1 + [H],3.611
phenoxy,CSC(=O)COc1ccccc1,CSC(=O)[CH]Oc1ccccc1 + [H],3.812
formyl,CSC(=O)CC=O,CSC(=O)[CH]C=O + [H],3.908
carboxy,CSC(=O)CC(=O)O,CSC(=O)[CH]C(=O)O + [H],3.949
acetyl,CSC(=O)CC(C)=O,CSC(=O)[CH]C(C)=O + [H],3.962
acetoxy,CSC(=O)COC(C)=O,CSC(=O)[CH]OC(C)=O + [H],3.970
methyl,CCC(=O)SC,C[CH]C(=O)SC + [H],3.980
cyclobutyl,CSC(=O)CC1CCC1,CSC(=O)[CH]C1CCC1 + [H],4.003
dihydroxyboryl,CSC(=O)CB(O)O,CSC(=O)[CH]B(O)O + [H],4.013
tert-butyl,CSC(=O)CC(C)(C)C,CSC(=O)[CH]C(C)(C)C + [H],4.045
methylsulfinyl,CSC(=O)CS(C)=O,CSC(=O)[CH]S(C)=O + [H],4.058
2-oxopropyl,CSC(=O)CCC(C)=O,CSC(=O)[CH]CC(C)=O + [H],4.067
carboxymethyl,CSC(=O)CCC(=O)O,CSC(=O)[CH]CC(=O)O + [H],4.084
H,CSC(C)=O,[CH2]C(=O)SC + [H],4.209

substituent,molecule,product,bond dissociation enthalpy (eV)
methyl,CCOS(=O)(=O)OC,[CH2]OS(=O)(=O)OCC + [H],4.372
dimethylamino,COS(=O)(=O)OCN(C)C,[CH2]OS(=O)(=O)OCN(C)C + [H],4.375
isopropyl,COS(=O)(=O)OCC(C)C,[CH2]OS(=O)(=O)OCC(C)C + [H],4.390
tert-butyl,COS(=O)(=O)OCC(C)(C)C,[CH2]OS(=O)(=O)OCC(C)(C)C + [H],4.390
H,COS(=O)(=O)OC,[CH2]OS(=O)(=O)OC + [H],4.390
ethyl,CCCOS(=O)(=O)OC,[CH2]OS(=O)(=O)OCCC + [H],4.394
amino,COS(=O)(=O)OCN,[CH2]OS(=O)(=O)OCN + [H],4.399
methoxy,COCOS(=O)(=O)OC,[CH2]OS(=O)(=O)OCOC + [H],4.400
methylthio,COS(=O)(=O)OCSC,[CH2]OS(=O)(=O)OCSC + [H],4.403
hydroxy,COS(=O)(=O)OCO,[CH2]OS(=O)(=O)OCO + [H],4.406
4-nitrophenyl,COS(=O)(=O)OCc1ccc([N+](=O)[O-])cc1,[CH2]OS(=O)(=O)OCc1ccc([N+](=O)[O-])cc1 + [H],4.407
dihydroxyboryl,COS(=O)(=O)OCB(O)O,[CH2]OS(=O)(=O)OCB(O)O + [H],4.408
ethynyl,C#CCOS(=O)(=O)OC,C#CCOS(=O)(=O)O[CH2] + [H],4.408
mercapto,COS(=O)(=O)OCS,[CH2]OS(=O)(=O)OCS + [H],4.411
phenyl,COS(=O)(=O)OCc1ccccc1,[CH2]OS(=O)(=O)OCc1ccccc1 + [H],4.412
methoxymethyl,COCCOS(=O)(=O)OC,[CH2]OS(=O)(=O)OCCOC + [H],4.413
4-methoxyphenyl,COc1ccc(COS(=O)(=O)OC)cc1,[CH2]OS(=O)(=O)OCc1ccc(OC)cc1 + [H],4.414
4-aminophenyl,COS(=O)(=O)OCc1ccc(N)cc1,[CH2]OS(=O)(=O)OCc1ccc(N)cc1 + [H],4.416
2-thienyl,COS(=O)(=O)OCc1cccs1,[CH2]OS(=O)(=O)OCc1cccs1 + [H],4.417
acetyl,COS(=O)(=O)OCC(C)=O,[CH2]OS(=O)(=O)OCC(C)=O + [H],4.422
2-hydroxyethyl,COS(=O)(=O)OCCCO,[CH2]OS(=O)(=O)OCCCO + [H],4.425
formyl,COS(=O)(=O)OCC=O,[CH2]OS(=O)(=O)OCC=O + [H],4.425
carbamoyl,COS(=O)(=O)OCC(N)=O,[CH2]OS(=O)(=O)OCC(N)=O + [H],4.428
trifluoromethyl,COS(=O)(=O)OCC(F)(F)F,[CH2]OS(=O)(=O)OCC(F)(F)F + [H],4.433
fluoromethyl,COS(=O)(=O)OCCF,[CH2]OS(=O)(=O)OCCF + [H],4.435
4-methylphenyl,COS(=O)(=O)OCc1ccc(C)cc1,[CH2]OS(=O)(=O)OCc1ccc(C)cc1 + [H],4.436
chloro,COS(=O)(=O)OCCl,[CH2]OS(=O)(=O)OCCl + [H],4.436
trifluoromethoxy,COS(=O)(=O)OCOC(F)(F)F,[CH2]OS(=O)(=O)OCOC(F)(F)F + [H],4.437
fluoro,COS(=O)(=O)OCF,[CH2]OS(=O)(=O)OCF + [H],4.438
chloromethyl,COS(=O)(=O)OCCCl,[CH2]OS(=O)(=O)OCCCl + [H],4.438
2-oxopropyl,COS(=O)(=O)OCCC(C)=O,[CH2]OS(=O)(=O)OCCC(C)=O + [H],4.449
acetoxy,COS(=O)(=O)OCOC(C)=O,[CH2]OS(=O)(=O)OCOC(C)=O + [H],4.451
carboxymethyl,COS(=O)(=O)OCCC(=O)O,[CH2]OS(=O)(=O)OCCC(=O)O + [H],4.452
hydroxymethyl,COS(=O)(=O)OCCO,[CH2]OS(=O)(=O)OCCO + [H],4.454
acetamido,COS(=O)(=O)OCNC(C)=O,[CH2]OS(=O)(=O)OCNC(C)=O + [H],4.454
carboxy,COS(=O)(=O)OCC(=O)O,[CH2]OS(=O)(=O)OCC(=O)O + [H],4.470
methylsulfonyl,COS(=O)(=O)OCS(C)(=O)=O,[CH2]OS(=O)(=O)OCS(C)(=O)=O + [H],4.471
propynyl,CC#CCOS(=O)(=O)OC,[CH2]OS(=O)(=O)OCC#CC + [H],4.474
nitro,COS(=O)(=O)OC[N+](=O)[O-],[CH2]OS(=O)(=O)OC[N+](=O)[O-] + [H],4.479
methylsulfinyl,COS(=O)(=O)OCS(C)=O,[CH2]OS(=O)(=O)OCS(C)=O + [H],4.485